**Computed bond strengths (gas phase, 298.15 K, some bonds left out, ±2 kJ/mol)**

CNC(=O)NCOC(C)=O

{"bond": "C-O", "radicals_formed": "[CH2]NC(=O)NC + CC([O])=O", "bond_dissociation_enthalpy_kj_per_mol": 365.1}
{"bond": "C-N", "radicals_formed": "[CH3] + CC(=O)OCNC([NH])=O", "bond_dissociation_enthalpy_kj_per_mol": 380.5}
{"bond": "C-H", "radicals_formed": "[CH2]NC(=O)NCOC(C)=O + [H]", "bond_dissociation_enthalpy_kj_per_mol": 394.3}
{"bond": "C-C", "radicals_formed": "CNC(=O)NCO[C]=O + [CH3]", "bond_dissociation_enthalpy_kj_per_mol": 396.0}
{"bond": "C-N", "radicals_formed": "CNC([NH])=O + [CH2]OC(C)=O", "bond_dissociation_enthalpy_kj_per_mol": 396.0}
{"bond": "C-N", "radicals_formed": "C[NH] + CC(=O)OCN[C]=O", "bond_dissociation_enthalpy_kj_per_mol": 399.4}
{"bond": "C-N", "radicals_formed": "CN[C]=O + CC(=O)OC[NH]", "bond_dissociation_enthalpy_kj_per_mol": 405.6}
{"bond": "C-H", "radicals_formed": "[CH2]C(=O)OCNC(=O)NC + [H]", "bond_dissociation_enthalpy_kj_per_mol": 412.1}
{"bond": "C-H", "radicals_formed": "CNC(=O)N[CH]OC(C)=O + [H]", "bond_dissociation_enthalpy_kj_per_mol": 412.3}
{"bond": "C-O", "radicals_formed": "CNC(=O)NC[O] + C[C]=O", "bond_dissociation_enthalpy_kj_per_mol": 423.3}
{"bond": "N-H", "radicals_formed": "C[N]C(=O)NCOC(C)=O + [H]", "bond_dissociation_enthalpy_kj_per_mol": 430.7}
{"bond": "N-H", "radicals_formed": "CNC(=O)[N]COC(C)=O + [H]", "bond_dissociation_enthalpy_kj_per_mol": 441.1}

COC(=O)CNC(=O)NCC#N

{"bond": "C-N", "radicals_formed": "COC(=O)CNC([NH])=O + [CH2]C#N", "bond_dissociation_enthalpy_kj_per_mol": 339.4}
{"bond": "C-H", "radicals_formed": "COC(=O)CNC(=O)N[CH]C#N + [H]", "bond_dissociation_enthalpy_kj_per_mol": 353.3}
{"bond": "C-H", "radicals_formed": "COC(=O)[CH]NC(=O)NCC#N + [H]", "bond_dissociation_enthalpy_kj_per_mol": 353.5}
{"bond": "C-C", "radicals_formed": "CO[C]=O + [CH2]NC(=O)NCC#N", "bond_dissociation_enthalpy_kj_per_mol": 368.9}
{"bond": "C-N", "radicals_formed": "[CH2]C(=O)OC + N#CCNC([NH])=O", "bond_dissociation_enthalpy_kj_per_mol": 372.0}
{"bond": "C-O", "radicals_formed": "[CH3] + N#CCNC(=O)NCC([O])=O", "bond_dissociation_enthalpy_kj_per_mol": 376.8}
{"bond": "C-N", "radicals_formed": "COC(=O)CN[C]=O + N#CC[NH]", "bond_dissociation_enthalpy_kj_per_mol": 398.3}
{"bond": "C-N", "radicals_formed": "COC(=O)C[NH] + N#CCN[C]=O", "bond_dissociation_enthalpy_kj_per_mol": 404.1}
{"bond": "C-H", "radicals_formed": "[CH2]OC(=O)CNC(=O)NCC#N + [H]", "bond_dissociation_enthalpy_kj_per_mol": 418.8}
{"bond": "C-O", "radicals_formed": "C[O] + N#CCNC(=O)NC[C]=O", "bond_dissociation_enthalpy_kj_per_mol": 425.7}
{"bond": "N-H", "radicals_formed": "COC(=O)CNC(=O)[N]CC#N + [H]", "bond_dissociation_enthalpy_kj_per_mol": 431.1}
{"bond": "N-H", "radicals_formed": "COC(=O)C[N]C(=O)NCC#N + [H]", "bond_dissociation_enthalpy_kj_per_mol": 445.4}
{"bond": "C-C", "radicals_formed": "[CH2]NC(=O)NCC(=O)OC + [C]#N", "bond_dissociation_enthalpy_kj_per_mol": 464.5}

COC(=O)CNC(=O)NCC(C)=O

{"bond": "C-C", "radicals_formed": "[CH2]NC(=O)NCC(=O)OC + C[C]=O", "bond_dissociation_enthalpy_kj_per_mol": 329.3}
{"bond": "C-H", "radicals_formed": "COC(=O)CNC(=O)N[CH]C(C)=O + [H]", "bond_dissociation_enthalpy_kj_per_mol": 334.4}
{"bond": "C-H", "radicals_formed": "COC(=O)[CH]NC(=O)NCC(C)=O + [H]", "bond_dissociation_enthalpy_kj_per_mol": 347.5}
{"bond": "C-C", "radicals_formed": "COC(=O)CNC(=O)NC[C]=O + [CH3]", "bond_dissociation_enthalpy_kj_per_mol": 361.9}
{"bond": "C-N", "radicals_formed": "COC(=O)CNC([NH])=O + [CH2]C(C)=O", "bond_dissociation_enthalpy_kj_per_mol": 363.8}
{"bond": "C-C", "radicals_formed": "CO[C]=O + [CH2]NC(=O)NCC(C)=O", "bond_dissociation_enthalpy_kj_per_mol": 366.1}
{"bond": "C-N", "radicals_formed": "[CH2]C(=O)OC + CC(=O)CNC([NH])=O", "bond_dissociation_enthalpy_kj_per_mol": 366.8}
{"bond": "C-O", "radicals_formed": "[CH3] + CC(=O)CNC(=O)NCC([O])=O", "bond_dissociation_enthalpy_kj_per_mol": 372.1}
{"bond": "C-N", "radicals_formed": "COC(=O)C[NH] + CC(=O)CN[C]=O", "bond_dissociation_enthalpy_kj_per_mol": 397.7}
{"bond": "C-N", "radicals_formed": "COC(=O)CN[C]=O + CC(=O)C[NH]", "bond_dissociation_enthalpy_kj_per_mol": 400.7}
{"bond": "C-H", "radicals_formed": "[CH2]C(=O)CNC(=O)NCC(=O)OC + [H]", "bond_dissociation_enthalpy_kj_per_mol": 403.0}
{"bond": "C-H", "radicals_formed": "[CH2]OC(=O)CNC(=O)NCC(C)=O + [H]", "bond_dissociation_enthalpy_kj_per_mol": 418.6}
{"bond": "C-O", "radicals_formed": "C[O] + CC(=O)CNC(=O)NC[C]=O", "bond_dissociation_enthalpy_kj_per_mol": 422.2}
{"bond": "N-H", "radicals_formed": "COC(=O)CNC(=O)[N]CC(C)=O + [H]", "bond_dissociation_enthalpy_kj_per_mol": 438.1}
{"bond": "N-H", "radicals_formed": "COC(=O)C[N]C(=O)NCC(C)=O + [H]", "bond_dissociation_enthalpy_kj_per_mol": 438.2}

COC(=O)CNC(=O)NCC(C)C

{"bond": "C-C", "radicals_formed": "[CH2]NC(=O)NCC(=O)OC + C[CH]C", "bond_dissociation_enthalpy_kj_per_mol": 343.2}
{"bond": "C-H", "radicals_formed": "COC(=O)[CH]NC(=O)NCC(C)C + [H]", "bond_dissociation_enthalpy_kj_per_mol": 345.5}
{"bond": "C-N", "radicals_formed": "[CH2]C(=O)OC + CC(C)CNC([NH])=O", "bond_dissociation_enthalpy_kj_per_mol": 361.1}
{"bond": "C-C", "radicals_formed": "CO[C]=O + [CH2]NC(=O)NCC(C)C", "bond_dissociation_enthalpy_kj_per_mol": 366.9}
{"bond": "C-O", "radicals_formed": "[CH3] + CC(C)CNC(=O)NCC([O])=O", "bond_dissociation_enthalpy_kj_per_mol": 371.0}
{"bond": "C-C", "radicals_formed": "C[CH]CNC(=O)NCC(=O)OC + [CH3]", "bond_dissociation_enthalpy_kj_per_mol": 371.2}
{"bond": "C-N", "radicals_formed": "COC(=O)CNC([NH])=O + [CH2]C(C)C", "bond_dissociation_enthalpy_kj_per_mol": 383.3}
{"bond": "C-N", "radicals_formed": "COC(=O)C[NH] + CC(C)CN[C]=O", "bond_dissociation_enthalpy_kj_per_mol": 392.9}
{"bond": "C-H", "radicals_formed": "COC(=O)CNC(=O)N[CH]C(C)C + [H]", "bond_dissociation_enthalpy_kj_per_mol": 393.4}
{"bond": "C-N", "radicals_formed": "COC(=O)CN[C]=O + CC(C)C[NH]", "bond_dissociation_enthalpy_kj_per_mol": 394.7}
{"bond": "C-H", "radicals_formed": "COC(=O)CNC(=O)NC[C](C)C + [H]", "bond_dissociation_enthalpy_kj_per_mol": 409.5}
{"bond": "C-H", "radicals_formed": "[CH2]OC(=O)CNC(=O)NCC(C)C + [H]", "bond_dissociation_enthalpy_kj_per_mol": 417.4}
{"bond": "C-O", "radicals_formed": "C[O] + CC(C)CNC(=O)NC[C]=O", "bond_dissociation_enthalpy_kj_per_mol": 421.3}
{"bond": "C-H", "radicals_formed": "[CH2]C(C)CNC(=O)NCC(=O)OC + [H]", "bond_dissociation_enthalpy_kj_per_mol": 423.7}
{"bond": "N-H", "radicals_formed": "COC(=O)CNC(=O)[N]CC(C)C + [H]", "bond_dissociation_enthalpy_kj_per_mol": 428.5}
{"bond": "N-H", "radicals_formed": "COC(=O)C[N]C(=O)NCC(C)C + [H]", "bond_dissociation_enthalpy_kj_per_mol": 433.5}

COC(=O)CNC(=O)NCC(N)=O

{"bond": "C-C", "radicals_formed": "[CH2]NC(=O)NCC(=O)OC + N[C]=O", "bond_dissociation_enthalpy_kj_per_mol": 347.2}
{"bond": "C-H", "radicals_formed": "COC(=O)[CH]NC(=O)NCC(N)=O + [H]", "bond_dissociation_enthalpy_kj_per_mol": 351.3}
{"bond": "C-H", "radicals_formed": "COC(=O)CNC(=O)N[CH]C(N)=O + [H]", "bond_dissociation_enthalpy_kj_per_mol": 363.8}
{"bond": "C-C", "radicals_formed": "CO[C]=O + [CH2]NC(=O)NCC(N)=O", "bond_dissociation_enthalpy_kj_per_mol": 366.9}
{"bond": "C-N", "radicals_formed": "[CH2]C(=O)OC + [NH]C(=O)NCC(N)=O", "bond_dissociation_enthalpy_kj_per_mol": 367.6}
{"bond": "C-N", "radicals_formed": "COC(=O)CNC([NH])=O + [CH2]C(N)=O", "bond_dissociation_enthalpy_kj_per_mol": 376.0}
{"bond": "C-O", "radicals_formed": "[CH3] + NC(=O)CNC(=O)NCC([O])=O", "bond_dissociation_enthalpy_kj_per_mol": 376.0}
{"bond": "C-N", "radicals_formed": "COC(=O)CN[C]=O + [NH]CC(N)=O", "bond_dissociation_enthalpy_kj_per_mol": 395.5}
{"bond": "C-N", "radicals_formed": "COC(=O)C[NH] + NC(=O)CN[C]=O", "bond_dissociation_enthalpy_kj_per_mol": 401.5}
{"bond": "C-H", "radicals_formed": "[CH2]OC(=O)CNC(=O)NCC(N)=O + [H]", "bond_dissociation_enthalpy_kj_per_mol": 418.6}
{"bond": "C-N", "radicals_formed": "COC(=O)CNC(=O)NC[C]=O + [NH2]", "bond_dissociation_enthalpy_kj_per_mol": 423.1}
{"bond": "C-O", "radicals_formed": "C[O] + NC(=O)CNC(=O)NC[C]=O", "bond_dissociation_enthalpy_kj_per_mol": 425.0}
{"bond": "N-H", "radicals_formed": "COC(=O)CNC(=O)[N]CC(N)=O + [H]", "bond_dissociation_enthalpy_kj_per_mol": 431.5}
{"bond": "N-H", "radicals_formed": "COC(=O)C[N]C(=O)NCC(N)=O + [H]", "bond_dissociation_enthalpy_kj_per_mol": 438.0}
{"bond": "N-H", "radicals_formed": "COC(=O)CNC(=O)NCC([NH])=O + [H]", "bond_dissociation_enthalpy_kj_per_mol": 481.2}

COC(=O)CNC(=O)NCC=O

{"bond": "C-C", "radicals_formed": "[CH2]NC(=O)NCC(=O)OC + [CH]=O", "bond_dissociation_enthalpy_kj_per_mol": 325.3}
{"bond": "C-H", "radicals_formed": "COC(=O)CNC(=O)N[CH]C=O + [H]", "bond_dissociation_enthalpy_kj_per_mol": 326.4}
{"bond": "C-H", "radicals_formed": "COC(=O)[CH]NC(=O)NCC=O + [H]", "bond_dissociation_enthalpy_kj_per_mol": 347.4}
{"bond": "C-N", "radicals_formed": "COC(=O)CNC([NH])=O + [CH2]C=O", "bond_dissociation_enthalpy_kj_per_mol": 354.5}
{"bond": "C-C", "radicals_formed": "CO[C]=O + [CH2]NC(=O)NCC=O", "bond_dissociation_enthalpy_kj_per_mol": 365.3}
{"bond": "C-N", "radicals_formed": "[CH2]C(=O)OC + [NH]C(=O)NCC=O", "bond_dissociation_enthalpy_kj_per_mol": 366.4}
{"bond": "C-O", "radicals_formed": "[CH3] + [O]C(=O)CNC(=O)NCC=O", "bond_dissociation_enthalpy_kj_per_mol": 371.7}
{"bond": "C-H", "radicals_formed": "COC(=O)CNC(=O)NC[C]=O + [H]", "bond_dissociation_enthalpy_kj_per_mol": 377.9}
{"bond": "C-N", "radicals_formed": "COC(=O)C[NH] + O=[C]NCC=O", "bond_dissociation_enthalpy_kj_per_mol": 397.7}
{"bond": "C-N", "radicals_formed": "COC(=O)CN[C]=O + [NH]CC=O", "bond_dissociation_enthalpy_kj_per_mol": 399.1}
{"bond": "C-H", "radicals_formed": "[CH2]OC(=O)CNC(=O)NCC=O + [H]", "bond_dissociation_enthalpy_kj_per_mol": 416.9}
{"bond": "C-O", "radicals_formed": "C[O] + O=[C]CNC(=O)NCC=O", "bond_dissociation_enthalpy_kj_per_mol": 421.6}
{"bond": "N-H", "radicals_formed": "COC(=O)CNC(=O)[N]CC=O + [H]", "bond_dissociation_enthalpy_kj_per_mol": 436.4}
{"bond": "N-H", "radicals_formed": "COC(=O)C[N]C(=O)NCC=O + [H]", "bond_dissociation_enthalpy_kj_per_mol": 437.3}

COC(=O)CNC(=O)NCCO

{"bond": "C-C", "radicals_formed": "[CH2]NC(=O)NCC(=O)OC + [CH2]O", "bond_dissociation_enthalpy_kj_per_mol": 340.9}
{"bond": "C-H", "radicals_formed": "COC(=O)[CH]NC(=O)NCCO + [H]", "bond_dissociation_enthalpy_kj_per_mol": 355.5}
{"bond": "C-C", "radicals_formed": "CO[C]=O + [CH2]NC(=O)NCCO", "bond_dissociation_enthalpy_kj_per_mol": 361.7}
{"bond": "C-N", "radicals_formed": "[CH2]C(=O)OC + [NH]C(=O)NCCO", "bond_dissociation_enthalpy_kj_per_mol": 363.2}
{"bond": "C-H", "radicals_formed": "COC(=O)CNC(=O)NC[CH]O + [H]", "bond_dissociation_enthalpy_kj_per_mol": 381.7}
{"bond": "C-N", "radicals_formed": "COC(=O)CNC([NH])=O + [CH2]CO", "bond_dissociation_enthalpy_kj_per_mol": 386.8}
{"bond": "C-N", "radicals_formed": "COC(=O)CN[C]=O + [NH]CCO", "bond_dissociation_enthalpy_kj_per_mol": 392.7}
{"bond": "C-H", "radicals_formed": "COC(=O)CNC(=O)N[CH]CO + [H]", "bond_dissociation_enthalpy_kj_per_mol": 393.5}
{"bond": "C-N", "radicals_formed": "COC(=O)C[NH] + O=[C]NCCO", "bond_dissociation_enthalpy_kj_per_mol": 394.3}
{"bond": "C-O", "radicals_formed": "[CH2]CNC(=O)NCC(=O)OC + [OH]", "bond_dissociation_enthalpy_kj_per_mol": 400.4}
{"bond": "C-H", "radicals_formed": "[CH2]OC(=O)CNC(=O)NCCO + [H]", "bond_dissociation_enthalpy_kj_per_mol": 418.1}
{"bond": "C-O", "radicals_formed": "C[O] + O=[C]CNC(=O)NCCO", "bond_dissociation_enthalpy_kj_per_mol": 419.7}
{"bond": "N-H", "radicals_formed": "COC(=O)C[N]C(=O)NCCO + [H]", "bond_dissociation_enthalpy_kj_per_mol": 422.9}
{"bond": "N-H", "radicals_formed": "COC(=O)CNC(=O)[N]CCO + [H]", "bond_dissociation_enthalpy_kj_per_mol": 423.1}
{"bond": "O-H", "radicals_formed": "COC(=O)CNC(=O)NCC[O] + [H]", "bond_dissociation_enthalpy_kj_per_mol": 436.9}

COC(=O)CNC(=O)NCCl

{"bond": "C-Cl", "radicals_formed": "[CH2]NC(=O)NCC(=O)OC + [Cl]", "bond_dissociation_enthalpy_kj_per_mol": 333.0}
{"bond": "C-H", "radicals_formed": "COC(=O)[CH]NC(=O)NCCl + [H]", "bond_dissociation_enthalpy_kj_per_mol": 352.6}
{"bond": "C-C", "radicals_formed": "CO[C]=O + [CH2]NC(=O)NCCl", "bond_dissociation_enthalpy_kj_per_mol": 369.9}
{"bond": "C-N", "radicals_formed": "[CH2]C(=O)OC + [NH]C(=O)NCCl", "bond_dissociation_enthalpy_kj_per_mol": 372.2}
{"bond": "C-O", "radicals_formed": "[CH3] + [O]C(=O)CNC(=O)NCCl", "bond_dissociation_enthalpy_kj_per_mol": 377.6}
{"bond": "C-N", "radicals_formed": "COC(=O)CNC([NH])=O + [CH2]Cl", "bond_dissociation_enthalpy_kj_per_mol": 381.6}
{"bond": "C-N", "radicals_formed": "COC(=O)CN[C]=O + [NH]CCl", "bond_dissociation_enthalpy_kj_per_mol": 398.6}
{"bond": "C-H", "radicals_formed": "COC(=O)CNC(=O)N[CH]Cl + [H]", "bond_dissociation_enthalpy_kj_per_mol": 404.3}
{"bond": "C-N", "radicals_formed": "COC(=O)C[NH] + O=[C]NCCl", "bond_dissociation_enthalpy_kj_per_mol": 405.4}
{"bond": "C-H", "radicals_formed": "[CH2]OC(=O)CNC(=O)NCCl + [H]", "bond_dissociation_enthalpy_kj_per_mol": 418.8}
{"bond": "C-O", "radicals_formed": "C[O] + O=[C]CNC(=O)NCCl", "bond_dissociation_enthalpy_kj_per_mol": 429.0}
{"bond": "N-H", "radicals_formed": "COC(=O)CNC(=O)[N]CCl + [H]", "bond_dissociation_enthalpy_kj_per_mol": 443.3}
{"bond": "N-H", "radicals_formed": "COC(=O)C[N]C(=O)NCCl + [H]", "bond_dissociation_enthalpy_kj_per_mol": 447.6}